# Calculated isomers (isolated molecules, 298.15 K)

## C10H8ClNO4 (±0.011 eV)

isomer                                       relative enthalpy (eV)
O=C(Cl)/C=C/[C@@H](O)c1ccc([N+](=O)[O-])cc1  0.000
O=C(Cl)/C=C\[C@@H](O)c1ccc([N+](=O)[O-])cc1  0.048

## C16H30O2S2Si (±0.013 eV)

isomer                                                             relative enthalpy (eV)
CO[C@@H]1CSCCC[C@H]2[C@H]3CO[C@@](C)([Si](C)(C)C)[C@@H]3S[C@@H]21  0.244
CO[C@@H]1CSCCC[C@@H]2[C@@H]3CO[C@@](C)([Si](C)(C)C)[C@H]3S[C@H]21  0.251
CO[C@@H]1CSCCC[C@H]2[C@@H]3CO[C@](C)([Si](C)(C)C)[C@H]3S[C@H]21    0.329
CO[C@@H]1CSCCC[C@@H]2[C@H]3CO[C@@](C)([Si](C)(C)C)[C@H]3S[C@@H]21  0.000

## C5H9F3N2O (±0.02 eV)

isomer                         relative enthalpy (eV)
N[C@@H]1CN[C@@H](OC(F)(F)F)C1  0.000
FC(F)(F)OC1NCCCN1              0.065
N[C@@H]1CNC[C@H]1OC(F)(F)F     0.255

## C7H13NO2 (±0.009 eV)

isomer              relative enthalpy (eV)
C/N=C(/COC)CC(C)=O  0.001
C/N=C(\COC)CC(C)=O  0.000

## C13H25NO3S (±0.012 eV)

isomer                                                     relative enthalpy (eV)
CS[C@@H]1O[C@@]2(C)C[C@@H](CO)CC[C@@H](CO)[C@@H]2[C@@H]1N  0.171
CS[C@@H]1O[C@@]2(C)C[C@@H](CO)CC[C@H](CO)[C@H]2[C@H]1N     0.000
CS[C@@H]1O[C@@]2(C)C[C@H](CO)CC[C@H](CO)[C@@H]2[C@@H]1N    0.362
CS[C@@H]1O[C@@]2(C)C[C@H](CO)CC[C@@H](CO)[C@@H]2[C@@H]1N   0.180

## C10H7N5OS (±0.03 eV)

isomer                         relative enthalpy (eV)
C#Cc1ccnc(/C(=N\c2csnn2)OC)n1  2.474
O=C(Nc1cccc2cscc12)c1nn[nH]n1  0.000

## C6H11BO2 (±0.008 eV)

isomer               relative enthalpy (eV)
C=C(C)/C(C)=C\B(O)O  0.007
C=C(C)/C(C)=C/B(O)O  0.000

## C9H8N2O (±0.01 eV)

isomer                relative enthalpy (eV)
N#CC/C(O)=C\c1ccncc1  0.103
N#CC/C(O)=C/c1ccncc1  0.000